Computed positions (Å), displacements from the relaxed shape (Å), forces (meV/Å, ±9) and work on the way back, half of force times distance (meV), distorted molecules. Atoms in the order of the SMILES, hydrogens last

## O=C(O)/C=C\CCl

O1: at (0.019, -1.831, 0.322); moved by (0.000, 0.000, 0.000); force (18, -6, -40); work (0)
C2: at (0.496, -1.229, -0.609); moved by (0.000, 0.000, 0.000); force (-18, -7, 50); work (0)
O3: at (1.007, -1.857, -1.687); moved by (0.000, 0.000, 0.000); force (17, -21, -13); work (0)
C4: at (0.618, 0.235, -0.751); moved by (0.000, 0.000, 0.000); force (12, 48, -11); work (0)
C5: at (0.044, 1.125, 0.065); moved by (0.000, 0.000, 0.000); force (394, -328, -77); work (0)
C6: at (-0.816, 0.830, 1.245); moved by (0.000, 0.000, 0.000); force (2360, -1892, 101); work (0)
Cl7: at (-2.105, 1.857, 1.246); moved by (0.111, -0.089, 0.000); force (-3384, 2641, 12); work (305)
H8: at (0.901, -2.803, -1.523); moved by (0.000, 0.000, 0.000); force (-4, 13, -2); work (0)
H9: at (1.211, 0.577, -1.586); moved by (0.000, 0.000, 0.000); force (-12, -8, -29); work (0)
H10: at (0.206, 2.176, -0.137); moved by (0.000, 0.000, 0.000); force (-23, 33, 11); work (0)
H11: at (-0.277, 1.015, 2.171); moved by (0.000, 0.000, 0.000); force (322, -273, -6); work (0)
H12: at (-1.193, -0.183, 1.245); moved by (0.000, 0.000, 0.000); force (319, -200, 7); work (0)

Sum of the work: 305 meV. Energy above the relaxed shape: 273 meV

## C[Si](C)(C)[C@@H](C=O)/C=C/C(F)(F)F

C1: at (0.975, -0.620, -1.896); moved by (0.000, 0.000, 0.000); force (6, 11, 20); work (0)
Si2: at (-0.116, 0.652, -1.085); moved by (0.000, 0.000, 0.000); force (-18, -56, -88); work (0)
C3: at (0.126, 2.325, -1.872); moved by (0.000, 0.000, 0.000); force (-14, -1, 29); work (0)
C4: at (-1.906, 0.151, -1.120); moved by (0.000, 0.000, 0.000); force (-4, 17, 5); work (0)
C5: at (0.419, 0.770, 0.763); moved by (0.000, 0.000, 0.000); force (26, -15, 112); work (0)
C6: at (-0.244, 1.982, 1.332); moved by (0.000, 0.000, 0.000); force (-14, 34, -4); work (0)
O7: at (-1.316, 1.976, 1.893); moved by (0.000, 0.000, 0.000); force (10, -14, 6); work (0)
C8: at (0.034, -0.488, 1.455); moved by (0.000, 0.000, 0.000); force (-163, 24, -2); work (0)
C9: at (0.838, -1.539, 1.596); moved by (0.000, 0.000, 0.000); force (168, -776, -371); work (0)
C10: at (0.407, -2.799, 2.262); moved by (0.000, 0.000, 0.000); force (-72, -1793, -826); work (0)
F11: at (-0.850, -2.753, 2.706); moved by (0.000, 0.000, 0.000); force (794, -561, -661); work (0)
F12: at (1.191, -3.091, 3.310); moved by (0.000, 0.000, 0.000); force (-445, -378, -1085); work (0)
F13: at (0.511, -4.053, 1.254); moved by (0.018, -0.209, -0.167); force (-293, 3547, 2891); work (615)
H14: at (0.871, -1.594, -1.419); moved by (0.000, 0.000, 0.000); force (1, -9, -1); work (0)
H15: at (0.703, -0.732, -2.947); moved by (0.000, 0.000, 0.000); force (-3, 1, 4); work (0)
H16: at (2.025, -0.329, -1.855); moved by (0.000, 0.000, 0.000); force (-7, -2, -1); work (0)
H17: at (-0.533, 3.075, -1.433); moved by (0.000, 0.000, 0.000); force (2, 9, -2); work (0)
H18: at (1.154, 2.674, -1.770); moved by (0.000, 0.000, 0.000); force (11, 8, -3); work (0)
H19: at (-0.100, 2.272, -2.938); moved by (0.000, 0.000, 0.000); force (3, -5, 3); work (0)
H20: at (-2.514, 0.835, -0.526); moved by (0.000, 0.000, 0.000); force (-2, -1, -3); work (0)
H21: at (-2.287, 0.159, -2.142); moved by (0.000, 0.000, 0.000); force (11, 4, 9); work (0)
H22: at (-2.044, -0.854, -0.720); moved by (0.000, 0.000, 0.000); force (3, -14, 0); work (0)
H23: at (1.502, 0.919, 0.745); moved by (0.000, 0.000, 0.000); force (11, -9, -5); work (0)
H24: at (0.290, 2.934, 1.162); moved by (0.000, 0.000, 0.000); force (0, -16, 0); work (0)
H25: at (-0.978, -0.529, 1.839); moved by (0.000, 0.000, 0.000); force (0, 4, -38); work (0)
H26: at (1.858, -1.550, 1.237); moved by (0.000, 0.000, 0.000); force (-14, -5, 9); work (0)

Sum of the work: 615 meV. Energy above the relaxed shape: 804 meV

## COCC1=CC1

C1: at (0.882, 1.143, 1.545); moved by (0.014, -0.010, -0.036); force (-823, 550, 1922); work (43)
O2: at (1.434, 1.000, 0.281); moved by (0.025, 0.001, -0.005); force (-983, -52, -879); work (10)
C3: at (0.390, 0.787, -0.701); moved by (-0.024, -0.016, -0.014); force (604, 1490, 783); work (25)
C4: at (-0.229, -0.537, -0.545); moved by (0.005, -0.012, 0.077); force (-470, 617, -1819); work (75)
C5: at (-0.278, -1.720, -0.067); moved by (0.090, -0.012, 0.051); force (-2920, 3299, -4494); work (266)
C6: at (-1.300, -1.407, -1.237); moved by (0.001, -0.026, 0.018); force (-335, 1376, 2471); work (-4)
H7: at (0.201, 2.068, 1.654); moved by (-0.021, 0.032, 0.024); force (689, -1350, -453); work (34)
H8: at (0.324, 0.219, 1.919); moved by (0.034, -0.058, 0.038); force (597, 1156, -611); work (35)
H9: at (1.715, 1.338, 2.235); moved by (0.012, 0.055, -0.026); force (-218, -232, -189); work (5)
H10: at (0.925, 0.936, -1.652); moved by (0.027, 0.022, 0.006); force (-531, -445, 130); work (12)
H11: at (-0.384, 1.629, -0.619); moved by (-0.025, 0.050, -0.003); force (830, -1153, -63); work (39)
H12: at (-0.064, -2.400, 0.571); moved by (0.010, 0.050, -0.027); force (1536, -4176, 3978); work (150)
H13: at (-1.141, -1.768, -2.216); moved by (-0.020, 0.044, 0.019); force (462, -458, -833); work (23)
H14: at (-2.388, -1.124, -1.041); moved by (-0.042, 0.046, 0.003); force (1559, -623, 56); work (47)

Sum of the work: 760 meV. Energy above the relaxed shape: 743 meV

## C=C[C@@H](OC/C=C\CN)C(C)(C)C

C1: at (0.132, -1.816, -1.724); moved by (-0.077, 0.073, -0.076); force (2960, -2201, -278); work (184)
C2: at (1.050, -0.926, -1.376); moved by (0.064, -0.049, -0.109); force (-5347, 4512, 1794); work (379)
C3: at (0.469, 0.493, -0.612); moved by (-0.026, 0.178, -0.113); force (983, -9896, 4596); work (1153)
O4: at (1.383, 0.466, 0.594); moved by (0.108, -0.004, -0.089); force (-1881, -274, 439); work (121)
C5: at (0.926, -0.503, 1.611); moved by (-0.030, -0.026, -0.085); force (4000, 1177, 2002); work (160)
C6: at (-0.335, -0.143, 2.393); moved by (0.004, -0.005, 0.022); force (7998, 6370, -516); work (6)
C7: at (-1.370, -0.773, 2.464); moved by (0.091, 0.090, 0.085); force (-9005, -7304, -1101); work (785)
C8: at (-1.703, -2.122, 1.739); moved by (-0.018, 0.070, 0.011); force (3561, -1733, 965); work (87)
N9: at (-2.034, -3.258, 2.676); moved by (0.087, -0.099, -0.062); force (2532, 10030, 2838); work (474)
C10: at (0.548, 1.651, -1.305); moved by (-0.016, 0.010, -0.027); force (-348, 4952, -1899); work (-53)
C11: at (0.032, 2.786, -0.446); moved by (0.068, 0.045, -0.043); force (-2581, -7148, 6043); work (379)
C12: at (-0.457, 1.559, -2.495); moved by (-0.194, 0.046, 0.059); force (23196, 6485, -5715); work (2269)
C13: at (2.039, 1.989, -1.607); moved by (0.033, -0.009, 0.021); force (-1982, 1771, 1528); work (25)
H14: at (-0.871, -1.963, -1.376); moved by (-0.020, -0.069, 0.045); force (-289, 486, -261); work (20)
H15: at (0.726, -2.657, -2.147); moved by (0.124, 0.072, 0.056); force (-1484, -178, -67); work (100)
H16: at (2.055, -0.942, -1.554); moved by (0.008, -0.048, -0.062); force (2374, -244, -627); work (-35)
H17: at (-0.564, 0.194, -0.177); moved by (-0.008, 0.045, 0.050); force (1318, 707, -1079); work (16)
H18: at (1.054, -1.527, 1.257); moved by (0.103, -0.040, -0.026); force (-857, 113, -330); work (42)
H19: at (1.909, -0.476, 2.395); moved by (0.135, -0.067, -0.019); force (-2667, 219, -1754); work (171)
H20: at (-0.364, 0.874, 2.921); moved by (-0.021, 0.056, 0.038); force (650, -1419, -909); work (64)
H21: at (-2.277, -0.451, 2.915); moved by (0.040, 0.032, -0.011); force (-255, 694, 900); work (-1)
H22: at (-0.825, -2.367, 1.062); moved by (-0.023, 0.138, -0.106); force (-474, 69, 979); work (42)
H23: at (-2.436, -2.096, 1.025); moved by (0.065, -0.006, 0.017); force (-2476, 855, -1312); work (94)
H24: at (-2.261, -4.072, 2.423); moved by (0.063, -0.022, 0.116); force (-1934, -7507, -3137); work (160)
H25: at (-1.384, -3.230, 3.438); moved by (-0.010, 0.088, 0.035); force (17, -409, 113); work (16)
H26: at (-1.135, 2.557, -0.133); moved by (-0.066, 0.051, 0.010); force (2545, 3, -528); work (87)
H27: at (0.503, 2.934, 0.532); moved by (-0.028, 0.075, 0.014); force (306, 44, -561); work (7)
H28: at (-0.143, 3.553, -0.931); moved by (-0.113, -0.137, 0.008); force (-669, 7695, -4647); work (508)
H29: at (-0.290, 2.520, -3.075); moved by (-0.007, 0.050, 0.004); force (-1040, -916, 747); work (18)
H30: at (0.152, 0.803, -3.253); moved by (0.002, 0.039, -0.025); force (-1773, 1516, 1570); work (-8)
H31: at (-1.219, 1.257, -2.414); moved by (0.075, 0.024, -0.086); force (-18635, -6839, 2671); work (896)
H32: at (2.477, 1.307, -2.228); moved by (0.026, 0.047, 0.069); force (1215, -1714, -1628); work (81)
H33: at (2.042, 2.975, -2.041); moved by (0.010, 0.012, 0.096); force (254, 314, -417); work (17)
H34: at (2.572, 2.063, -0.648); moved by (-0.047, -0.002, 0.083); force (-210, -227, -415); work (12)

Sum of the work: 8275 meV. Energy above the relaxed shape: 7688 meV